# Geometry and vibrations (calculated, gas phase, Å, at the energy minimum)

## CN(C)[C@]1(Cl)CCC[C@H](C#N)N[C@H]1NO, C9H17ClN4O

Frequencies (harmonic, cm-1): 51, 77, 97, 118, 133, 175, 177, 198, 202, 227, 252, 264, 273, 289, 308, 337, 352, 359, 402, 426, 434, 489, 499, 524, 546, 556, 590, 676, 728, 797, 842, 868, 888, 921, 949, 966, 1015, 1029, 1069, 1076, 1096, 1108, 1119, 1134, 1154, 1176, 1181, 1187, 1224, 1252, 1281, 1308, 1314, 1329, 1350, 1353, 1373, 1387, 1394, 1406, 1425, 1451, 1469, 1475, 1484, 1486, 1495, 1498, 1508, 1511, 1527, 1533, 2292, 3014, 3019, 3019, 3045, 3055, 3068, 3078, 3094, 3106, 3109, 3113, 3145, 3167, 3182, 3499, 3554, 3833
Zero-point energy: 170.9 kcal/mol
Entropy at 298.15 K (vibrations below 60 cm^-1 counted as 60): 517.4 J/(mol K)
Rotational constants (GHz): 0.829, 0.432, 0.344

32
CN(C)[C@]1(Cl)CCC[C@H](C#N)N[C@H]1NO C9H17ClN4O
C 0.24 1.31 2.66
N 1.04 0.46 1.78
C 1.78 -0.48 2.63
C 0.42 -0.08 0.64
Cl -0.71 -1.55 1.17
C 1.46 -0.64 -0.34
C 1.05 -1.71 -1.35
C 0.17 -1.27 -2.51
C -1.02 -0.42 -2.06
C -1.90 -0.14 -3.20
N -2.57 0.09 -4.11
N -0.53 0.84 -1.50
C -0.50 0.96 -0.05
N -1.81 1.03 0.60
O -2.54 2.04 -0.12
H -0.17 2.16 2.13
H 0.90 1.68 3.44
H -0.58 0.75 3.12
H 1.10 -1.05 3.26
H 2.46 0.09 3.26
H 2.37 -1.18 2.05
H 1.86 0.24 -0.86
H 2.28 -1.05 0.24
H 1.97 -2.12 -1.77
H 0.57 -2.53 -0.82
H -0.19 -2.14 -3.05
H 0.74 -0.65 -3.21
H -1.61 -0.99 -1.33
H -1.08 1.62 -1.84
H -0.02 1.93 0.13
H -2.32 0.17 0.42
H -2.85 2.62 0.58

## CN(C)[C@]1(Cl)CCC[C@H](C#N)N[C@@H]1NO, C9H17ClN4O

Frequencies (harmonic, cm-1): 53, 91, 113, 126, 133, 141, 181, 207, 218, 232, 258, 265, 278, 286, 315, 339, 355, 399, 403, 429, 445, 476, 484, 518, 542, 572, 603, 710, 750, 784, 846, 861, 879, 891, 946, 988, 1013, 1043, 1067, 1070, 1071, 1116, 1124, 1126, 1152, 1173, 1181, 1190, 1228, 1261, 1284, 1303, 1318, 1324, 1339, 1344, 1382, 1395, 1400, 1406, 1424, 1445, 1473, 1481, 1488, 1498, 1499, 1510, 1516, 1520, 1528, 1532, 2290, 3006, 3022, 3026, 3052, 3055, 3075, 3076, 3087, 3109, 3112, 3113, 3139, 3155, 3197, 3494, 3527, 3789
Zero-point energy: 171.1 kcal/mol
Entropy at 298.15 K (vibrations below 60 cm^-1 counted as 60): 513.5 J/(mol K)
Rotational constants (GHz): 0.840, 0.406, 0.354

32
CN(C)[C@]1(Cl)CCC[C@H](C#N)N[C@@H]1NO C9H17ClN4O
C -1.91 0.14 -2.32
N -1.80 -0.10 -0.88
C -2.79 -1.11 -0.51
C -0.48 -0.30 -0.41
Cl 0.31 -1.76 -1.37
C -0.44 -0.69 1.07
C 0.80 -1.40 1.64
C 2.08 -0.59 1.78
C 2.46 0.15 0.49
C 3.81 0.72 0.64
N 4.87 1.16 0.80
N 1.52 1.21 0.17
C 0.44 0.93 -0.75
N -0.37 2.14 -0.87
O -0.92 2.43 0.42
H -1.17 0.85 -2.66
H -2.89 0.56 -2.53
H -1.80 -0.80 -2.88
H -3.04 -1.06 0.55
H -2.45 -2.13 -0.75
H -3.70 -0.91 -1.07
H -0.66 0.22 1.64
H -1.26 -1.38 1.25
H 0.52 -1.75 2.63
H 0.99 -2.28 1.04
H 2.89 -1.25 2.08
H 1.97 0.16 2.56
H 2.50 -0.55 -0.34
H 1.14 1.62 1.01
H 0.87 0.76 -1.74
H 0.29 2.90 -1.00
H -1.82 2.10 0.31

## CN(C)[C@]1(Cl)CCC[C@@H](C#N)N[C@@H]1NO, C9H17ClN4O

Frequencies (harmonic, cm-1): 36, 87, 111, 121, 139, 156, 177, 193, 213, 221, 244, 250, 253, 262, 313, 336, 340, 360, 385, 408, 441, 475, 492, 502, 536, 594, 626, 708, 734, 790, 824, 885, 904, 930, 942, 977, 1014, 1036, 1073, 1082, 1086, 1096, 1122, 1144, 1167, 1174, 1184, 1212, 1239, 1264, 1270, 1310, 1329, 1340, 1355, 1372, 1381, 1386, 1398, 1402, 1413, 1448, 1482, 1488, 1492, 1496, 1503, 1509, 1515, 1521, 1527, 1539, 2290, 2996, 3005, 3008, 3040, 3044, 3055, 3069, 3088, 3098, 3103, 3108, 3118, 3154, 3162, 3526, 3546, 3832
Zero-point energy: 170.9 kcal/mol
Entropy at 298.15 K (vibrations below 60 cm^-1 counted as 60): 518.3 J/(mol K)
Rotational constants (GHz): 0.724, 0.428, 0.354

32
CN(C)[C@]1(Cl)CCC[C@@H](C#N)N[C@@H]1NO C9H17ClN4O
C 1.32 2.14 0.31
N 0.55 1.29 -0.59
C 0.48 1.91 -1.91
C 0.88 -0.08 -0.57
Cl 2.71 -0.35 -1.11
C 0.13 -0.91 -1.61
C -1.39 -0.90 -1.48
C -1.96 -1.35 -0.14
C -1.75 -0.30 0.96
C -2.75 -0.50 2.03
N -3.55 -0.63 2.85
N -0.43 -0.34 1.58
C 0.73 -0.76 0.82
N 1.85 -0.53 1.73
O 1.89 -1.65 2.63
H 2.32 2.33 -0.09
H 0.79 3.09 0.42
H 1.43 1.67 1.28
H 0.18 2.94 -1.78
H 1.45 1.89 -2.41
H -0.25 1.42 -2.54
H 0.42 -0.59 -2.61
H 0.50 -1.94 -1.51
H -1.78 0.10 -1.70
H -1.78 -1.56 -2.26
H -3.03 -1.49 -0.25
H -1.55 -2.31 0.18
H -1.95 0.68 0.52
H -0.23 0.55 2.01
H 0.66 -1.83 0.62
H 2.71 -0.64 1.21
H 1.41 -1.33 3.40

## CN(C)[C@]1(Cl)CCC[C@H]1Oc1cccnc1, C12H17ClN2O

Frequencies (harmonic, cm-1): 20, 32, 56, 75, 115, 162, 174, 190, 201, 212, 222, 256, 302, 331, 351, 404, 419, 433, 471, 516, 521, 561, 593, 611, 626, 656, 720, 774, 817, 835, 856, 903, 915, 943, 947, 966, 995, 1011, 1033, 1051, 1060, 1073, 1075, 1112, 1118, 1127, 1158, 1171, 1186, 1202, 1219, 1240, 1263, 1269, 1291, 1301, 1323, 1326, 1339, 1354, 1369, 1385, 1402, 1445, 1460, 1477, 1488, 1490, 1495, 1507, 1509, 1515, 1521, 1528, 1621, 1637, 3002, 3007, 3026, 3043, 3069, 3082, 3104, 3107, 3113, 3130, 3138, 3151, 3156, 3180, 3196, 3199, 3213
Zero-point energy: 174.8 kcal/mol
Entropy at 298.15 K (vibrations below 60 cm^-1 counted as 60): 520.3 J/(mol K)
Rotational constants (GHz): 0.916, 0.292, 0.268

33
CN(C)[C@]1(Cl)CCC[C@H]1Oc1cccnc1 C12H17ClN2O
C -0.67 1.00 3.48
N -0.76 0.68 2.06
C -1.65 -0.45 1.84
C 0.49 0.62 1.40
Cl 1.56 -0.78 2.03
C 1.34 1.88 1.52
C 2.38 1.75 0.42
C 1.68 0.99 -0.72
C 0.38 0.43 -0.13
O 0.14 -0.92 -0.47
C -0.34 -1.19 -1.70
C -0.62 -2.53 -1.97
C -1.13 -2.87 -3.21
C -1.34 -1.86 -4.15
N -1.07 -0.58 -3.91
C -0.58 -0.25 -2.70
H -0.11 1.92 3.62
H -1.67 1.14 3.86
H -0.18 0.20 4.05
H -1.87 -0.56 0.78
H -1.22 -1.39 2.21
H -2.58 -0.26 2.37
H 0.67 2.73 1.34
H 1.77 1.98 2.51
H 2.75 2.73 0.10
H 3.23 1.18 0.78
H 2.29 0.17 -1.09
H 1.47 1.65 -1.56
H -0.49 1.03 -0.43
H -0.44 -3.27 -1.20
H -1.35 -3.89 -3.46
H -1.73 -2.09 -5.13
H -0.37 0.80 -2.55

## CN(C)C1(Cl)CCSCC1, C7H14ClNS

Frequencies (harmonic, cm-1): 98, 105, 168, 184, 194, 204, 232, 260, 273, 383, 391, 422, 451, 490, 507, 518, 662, 685, 716, 757, 803, 890, 959, 973, 1003, 1007, 1046, 1075, 1114, 1117, 1145, 1162, 1180, 1223, 1235, 1267, 1304, 1311, 1324, 1369, 1370, 1383, 1441, 1462, 1469, 1478, 1480, 1498, 1507, 1514, 1523, 1534, 3003, 3007, 3059, 3062, 3073, 3076, 3107, 3109, 3115, 3115, 3123, 3126, 3146, 3150
Zero-point energy: 130.3 kcal/mol
Entropy at 298.15 K (vibrations below 60 cm^-1 counted as 60): 423.9 J/(mol K)
Rotational constants (GHz): 1.474, 0.718, 0.691

24
CN(C)C1(Cl)CCSCC1 C7H14ClNS
C 1.90 0.02 -1.13
N 0.57 -0.44 -0.74
C 0.30 -1.76 -1.31
C 0.25 -0.29 0.63
Cl 1.36 -1.38 1.71
C -1.17 -0.72 0.96
C -2.19 0.11 0.19
S -2.14 1.86 0.65
C -0.37 2.14 0.39
C 0.49 1.13 1.14
H 2.02 1.08 -0.92
H 2.00 -0.12 -2.21
H 2.69 -0.54 -0.62
H -0.76 -2.00 -1.23
H 0.56 -1.73 -2.36
H 0.88 -2.54 -0.81
H -1.32 -0.59 2.03
H -1.30 -1.78 0.74
H -3.20 -0.22 0.44
H -2.05 0.01 -0.88
H -0.15 2.12 -0.68
H -0.18 3.14 0.76
H 0.25 1.15 2.20
H 1.55 1.39 1.05